## Heats of reaction (calculated, isolated molecules, 298.15 K, machine-learned potential, ±3 kJ/mol)

reaction: type, reaction enthalpy (kJ/mol), ΔG (kJ/mol), log10 K
- CC(=O)NC(C)C=O + hydroxylamine (NO) ⇌ CC(=O)NC(C)C=NO + water (O): oxime formation, -51, -45, 7.8
- CC(=O)NC(C)C=O + methylamine (CN) ⇌ CN=CC(C)NC(C)=O + water (O): imine formation with methylamine, -25, -19, 3.4